**Computed isomers (isolated molecules, 298.15 K)**

**C11H14ClNO2 (±0.2 kcal/mol)**

isomer: enthalpy above the lowest of these (kcal/mol)
N[C@H]1[C@@H](Cl)[C@]1(CCO)Oc1ccccc1: 0.0
N[C@H]1[C@H](Cl)[C@@]1(CCO)Oc1ccccc1: 0.2
N[C@H]1[C@H](Cl)[C@]1(CCO)Oc1ccccc1: 1.3
N[C@H]1[C@@H](Cl)[C@@]1(CCO)Oc1ccccc1: 1.7

**C15H26N2O2 (±0.3 kcal/mol)**

O=C(N[C@H]1C[C@@H]2CCCC[C@H]2CN1)[C@@H]1CCCOC1: 0.0
O=C(N[C@H]1C[C@@H]2CCCC[C@H]2CN1)[C@H]1CCCOC1: 2.4
O=C(N[C@H]1C[C@H]2CCCC[C@H]2CN1)[C@@H]1CCCOC1: 5.1

**C7H11NO (±0.19 kcal/mol)**

N#CC[C@H]1CC[C@@H](O)C1: 0.0
N#CC[C@H]1CC[C@H](O)C1: 0.0

**C15H18FN3O3S (±0.3 kcal/mol)**

O=S(=O)(Nc1ncc2ccccc2n1)[C@]1(CCO)CC[C@@H](F)C1: 0.0
O=S(=O)(Nc1ncc2ccccc2n1)[C@]1(CCO)CC[C@H](F)C1: 1.5

**C11H19BN2O3 (±0.3 kcal/mol)**

C#C[C@H]1N[C@H](B(O)O)CC[C@@H]1O[C@H]1CCCN1: 0.0
C#C[C@H]1N[C@H](B(O)O)CC[C@H]1O[C@@H]1CCCN1: 0.1
C#C[C@H]1N[C@H](B(O)O)CC[C@H]1O[C@H]1CCCN1: 0.4
C#C[C@H]1N[C@@H](B(O)O)CC[C@H]1O[C@H]1CCCN1: 2.2

**C8H15N2OP (±0.5 kcal/mol)**

C=C[C@H](N/C=C/P(C)C)C(N)=O: 0.0
CO/C(CP(C)C)=N/CCC#N: 2.5